**Reaction energies, computed (gas phase, 298.15 K, ±4 kJ/mol)**

reaction                                                                                                   ΔH (kJ/mol)  ΔG (kJ/mol)
CC(C)c1cccc2ccc(Cl)cc12 + chlorine (ClCl) → CC(C)c1c(Cl)ccc2ccc(Cl)cc12 + hydrogen chloride (Cl)           -109         -108
CC(C)c1cccc2ccc(Cl)cc12 + chlorine (ClCl) → CC(CCl)c1cccc2ccc(Cl)cc12 + hydrogen chloride (Cl)             -121         -118
CC(C)c1cccc2ccc(Cl)cc12 + nitric acid (O[N+](=O)[O-]) → CC(C)c1cccc2cc([N+](=O)[O-])c(Cl)cc12 + water (O)  -98          -92
CC(C)c1cccc2ccc(Cl)cc12 + nitric acid (O[N+](=O)[O-]) → CC(C)c1cccc2c([N+](=O)[O-])cc(Cl)cc12 + water (O)  -106         -99
CC(C)c1cccc2ccc(Cl)cc12 + methane (C) → ethane (CC) + CCc1cccc2ccc(Cl)cc12                                 13           7
CC(C)c1cccc2ccc(Cl)cc12 + chlorine (ClCl) → CC(C)c1cccc2cc(Cl)c(Cl)cc12 + hydrogen chloride (Cl)           -113         -111
CC(C)c1cccc2ccc(Cl)cc12 + chlorine (ClCl) → CC(C)(Cl)c1cccc2ccc(Cl)cc12 + hydrogen chloride (Cl)           -119         -114